Bond dissociation enthalpies, calculated (gas phase, 298.15 K, ±3 kJ/mol)

**CSCS(=O)(=O)c1nc2c([nH]1)CN2**

| bond | radicals formed | bond dissociation enthalpy (kJ/mol) |
| --- | --- | --- |
| C-S | [CH3] (methyl radical) + O=S(=O)(C[S])c1nc2c([nH]1)CN2 | 317.6 |
| C-S | C[S] + [CH2]S(=O)(=O)c1nc2c([nH]1)CN2 | 318.6 |
| C-S | [CH2]SC + O=[S](=O)c1nc2c([nH]1)CN2 | 276.0 |
| C-S | CSC[S](=O)=O + [c]1nc2c([nH]1)CN2 | 349.6 |
| C-H | [CH2]SCS(=O)(=O)c1nc2c([nH]1)CN2 + [H] (hydrogen atom) | 399.7 |
| C-H | CS[CH]S(=O)(=O)c1nc2c([nH]1)CN2 + [H] (hydrogen atom) | 390.8 |
| N-H | CSCS(=O)(=O)C1=NC2=C(CN2)[N]1 + [H] (hydrogen atom) | 362.3 |
| C-H | CSCS(=O)(=O)c1nc2c([nH]1)[CH]N2 + [H] (hydrogen atom) | 394.9 |
| N-H | CSCS(=O)(=O)c1nc2c([nH]1)C[N]2 + [H] (hydrogen atom) | 367.1 |

**C=Cc1cccc(CCc2ccccc2)c1**

| bond | radicals formed | bond dissociation enthalpy (kJ/mol) |
| --- | --- | --- |
| C-C | [CH]=C (vinyl radical) + [c]1cccc(CCc2ccccc2)c1 | 487.5 |
| C-C | C=Cc1c[c]ccc1 + [CH2]Cc1ccccc1 | 438.7 |
| C-C | [CH2]c1cccc(C=C)c1 + [CH2]c1ccccc1 (benzyl radical) | 280.3 |
| C-C | [CH2]Cc1cccc(C=C)c1 + [c]1ccccc1 (phenyl radical) | 438.5 |
| C-H | [CH]=Cc1cccc(CCc2ccccc2)c1 + [H] (hydrogen atom) | 466.2 |
| C-H | C=[C]c1cccc(CCc2ccccc2)c1 + [H] (hydrogen atom) | 434.7 |
| C-H | C=Cc1[c]ccc(CCc2ccccc2)c1 + [H] (hydrogen atom) | 472.2 |
| C-H | C=Cc1c[c]cc(CCc2ccccc2)c1 + [H] (hydrogen atom) | 470.6 |
| C-H | C=Cc1cc[c]c(CCc2ccccc2)c1 + [H] (hydrogen atom) | 471.6 |
| C-H | C=Cc1cccc([CH]Cc2ccccc2)c1 + [H] (hydrogen atom) | 374.8 |
| C-H | C=Cc1cccc(C[CH]c2ccccc2)c1 + [H] (hydrogen atom) | 375.4 |
| C-H | C=Cc1cccc(CCc2[c]cccc2)c1 + [H] (hydrogen atom) | 470.2 |
| C-H | C=Cc1cccc(CCc2c[c]ccc2)c1 + [H] (hydrogen atom) | 470.4 |
| C-H | C=Cc1cccc(CCc2cc[c]cc2)c1 + [H] (hydrogen atom) | 472.1 |
| C-H | C=Cc1[c]c(CCc2ccccc2)ccc1 + [H] (hydrogen atom) | 469.8 |

**C(#CC1CCCc2cccnc2CC1)c1ccnnc1**

| bond | radicals formed | bond dissociation enthalpy (kJ/mol) |
| --- | --- | --- |
| C-C | [C]#Cc1ccnnc1 + [CH]1CCCc2cccnc2CC1 | 499.1 |
| C-C | [C]#CC1CCCc2cccnc2CC1 + [c]1ccnnc1 | 560.6 |
| C-H | C(#Cc1ccnnc1)[C]1CCCc2cccnc2CC1 + [H] (hydrogen atom) | 345.8 |
| C-H | C(#CC1[CH]CCc2cccnc2CC1)c1ccnnc1 + [H] (hydrogen atom) | 390.2 |
| C-H | C(#CC1C[CH]Cc2cccnc2CC1)c1ccnnc1 + [H] (hydrogen atom) | 396.3 |
| C-H | C(#CC1CC[CH]c2cccnc2CC1)c1ccnnc1 + [H] (hydrogen atom) | 360.9 |
| C-H | C(#CC1CCCc2[c]ccnc2CC1)c1ccnnc1 + [H] (hydrogen atom) | 448.8 |
| C-H | C(#CC1CCCc2c[c]cnc2CC1)c1ccnnc1 + [H] (hydrogen atom) | 461.1 |
| C-H | C(#CC1CCCc2cc[c]nc2CC1)c1ccnnc1 + [H] (hydrogen atom) | 434.5 |
| C-H | C(#CC1C[CH]c2ncccc2CCC1)c1ccnnc1 + [H] (hydrogen atom) | 361.1 |
| C-H | C(#CC1[CH]Cc2ncccc2CCC1)c1ccnnc1 + [H] (hydrogen atom) | 399.1 |
| C-H | C(#CC1CCCc2cccnc2CC1)c1[c]cnnc1 + [H] (hydrogen atom) | 456.0 |
| C-H | C(#CC1CCCc2cccnc2CC1)c1c[c]nnc1 + [H] (hydrogen atom) | 442.4 |
| C-H | C(#CC1CCCc2cccnc2CC1)c1[c]nncc1 + [H] (hydrogen atom) | 441.5 |

**COC(=O)c1cc(C(C)(C)C)oc1SC**

| bond | radicals formed | bond dissociation enthalpy (kJ/mol) |
| --- | --- | --- |
| C-O | [CH3] (methyl radical) + CSc1oc(C(C)(C)C)cc1C([O])=O | 367.3 |
| C-O | C[O] (methoxy radical) + CSc1oc(C(C)(C)C)cc1[C]=O | 419.0 |
| C-C | CO[C]=O + CSc1[c]cc(C(C)(C)C)o1 | 481.4 |
| C-C | COC(=O)c1c[c]oc1SC + C[C](C)C (tert-butyl radical) | 464.8 |
| C-C | COC(=O)c1cc([C](C)C)oc1SC + [CH3] (methyl radical) | 305.6 |
| C-S | COC(=O)c1[c]oc(C(C)(C)C)c1 + C[S] | 394.4 |
| C-S | COC(=O)c1cc(C(C)(C)C)oc1[S] + [CH3] (methyl radical) | 259.5 |
| C-H | [CH2]OC(=O)c1cc(C(C)(C)C)oc1SC + [H] (hydrogen atom) | 415.0 |
| C-H | COC(=O)c1[c]c(C(C)(C)C)oc1SC + [H] (hydrogen atom) | 504.3 |
| C-H | [CH2]C(C)(C)c1cc(C(=O)OC)c(SC)o1 + [H] (hydrogen atom) | 430.1 |
| C-H | [CH2]Sc1oc(C(C)(C)C)cc1C(=O)OC + [H] (hydrogen atom) | 396.4 |